Computed enthalpies of homolysis (gas phase, 298.15 K, machine-learned potential, ±0.5 kcal/mol)

ClC12CCCCC1SCN2

bond	radicals formed	enthalpy of homolysis (kcal/mol)
C-H	ClC12C[CH]CCC1SCN2 + [H]	100.1
C-H	ClC12[CH]CCCC1SCN2 + [H]	99.9
C-H	ClC12CC[CH]CC1SCN2 + [H]	99.6
C-H	ClC12CCC[CH]C1SCN2 + [H]	99.5
N-H	ClC12CCCCC1SC[N]2 + [H]	96.5
C-H	ClC12CCCCC1S[CH]N2 + [H]	89.1
C-H	ClC12CCCC[C]1SCN2 + [H]	86.8
C-Cl	[Cl] + C1CCC2SCN[C]2C1	83.2

CC(c1ccccc1)c1ccnc(OC2CCCC2)n1

bond	radicals formed	enthalpy of homolysis (kcal/mol)
C-H	CC(c1ccccc1)c1[c]cnc(OC2CCCC2)n1 + [H]	115.6
C-H	CC(c1cc[c]cc1)c1ccnc(OC2CCCC2)n1 + [H]	112.8
C-H	CC(c1c[c]ccc1)c1ccnc(OC2CCCC2)n1 + [H]	112.5
C-H	CC(c1[c]cccc1)c1ccnc(OC2CCCC2)n1 + [H]	112.4
C-O	CC(c1ccccc1)c1ccn[c]n1 + [O]C1CCCC1	107.1
C-H	CC(c1ccccc1)c1c[c]nc(OC2CCCC2)n1 + [H]	106.9
C-H	[CH2]C(c1ccccc1)c1ccnc(OC2CCCC2)n1 + [H]	103.4
C-H	CC(c1ccccc1)c1ccnc(O[C]2CCCC2)n1 + [H]	97.4
C-H	CC(c1ccccc1)c1ccnc(OC2[CH]CCC2)n1 + [H]	97.2
C-H	CC(c1ccccc1)c1ccnc(OC2C[CH]CC2)n1 + [H]	96.5
C-C	C[CH]c1ccnc(OC2CCCC2)n1 + [c]1ccccc1	90.6
C-C	C[CH]c1ccccc1 + [c]1ccnc(OC2CCCC2)n1	86.7
C-H	C[C](c1ccccc1)c1ccnc(OC2CCCC2)n1 + [H]	84.1
C-O	CC(c1ccccc1)c1ccnc([O])n1 + [CH]1CCCC1	80.5
C-C	[CH3] + [CH](c1ccccc1)c1ccnc(OC2CCCC2)n1	71.4

CC(=O)NC(C)CCl

bond	radicals formed	enthalpy of homolysis (kcal/mol)
N-H	CC(=O)[N]C(C)CCl + [H]	108.6
C-H	[CH2]C(CCl)NC(C)=O + [H]	102.6
C-H	CC(=O)NC(C)[CH]Cl + [H]	99.4
C-H	[CH2]C(=O)NC(C)CCl + [H]	98.5
C-N	C[C]=O + CC([NH])CCl	97.5
C-N	CC([NH])=O + C[CH]CCl	95.2
C-H	C[C](CCl)NC(C)=O + [H]	93.1
C-C	[CH3] + CC(CCl)N[C]=O	89.0
C-Cl	[CH2]C(C)NC(C)=O + [Cl]	86.2
C-C	C[CH]NC(C)=O + [CH2]Cl	83.5
C-C	CC(=O)N[CH]CCl + [CH3]	83.5

CNC(O)Cc1cc2nn[nH]c2cn1

bond	radicals formed	enthalpy of homolysis (kcal/mol)
C-H	CNC(O)Cc1[c]c2nn[nH]c2cn1 + [H]	115.8
O-H	CNC([O])Cc1cc2nn[nH]c2cn1 + [H]	109.8
C-H	CNC(O)Cc1cc2nn[nH]c2[c]n1 + [H]	107.0
C-C	[CH2]C(O)NC + [c]1cc2nn[nH]c2cn1	104.4
N-H	CNC(O)Cc1cc2c(cn1)[N]N=N2 + [H]	103.5
N-H	C[N]C(O)Cc1cc2nn[nH]c2cn1 + [H]	96.9
C-O	CN[CH]Cc1cc2nn[nH]c2cn1 + [OH]	96.0
C-H	[CH2]NC(O)Cc1cc2nn[nH]c2cn1 + [H]	94.7
C-H	CN[C](O)Cc1cc2nn[nH]c2cn1 + [H]	94.2
C-H	CNC(O)[CH]c1cc2nn[nH]c2cn1 + [H]	91.1
C-N	C[NH] + O[CH]Cc1cc2nn[nH]c2cn1	84.2
C-N	[CH3] + [NH]C(O)Cc1cc2nn[nH]c2cn1	83.2
C-C	CN[CH]O + [CH2]c1cc2nn[nH]c2cn1	78.5

NCc1cnc(Cc2ccccc2)cn1

bond	radicals formed	enthalpy of homolysis (kcal/mol)
C-H	NCc1cnc(Cc2cc[c]cc2)cn1 + [H]	112.9
C-H	NCc1cnc(Cc2c[c]ccc2)cn1 + [H]	112.5
C-H	NCc1cnc(Cc2[c]cccc2)cn1 + [H]	112.5
C-H	NCc1[c]nc(Cc2ccccc2)cn1 + [H]	106.9
C-H	NCc1cnc(Cc2ccccc2)[c]n1 + [H]	106.7
N-H	[NH]Cc1cnc(Cc2ccccc2)cn1 + [H]	100.3
C-C	[CH2]N + [c]1cnc(Cc2ccccc2)cn1	92.8
C-C	[CH2]c1cnc(CN)cn1 + [c]1ccccc1	91.3
C-C	NCc1cn[c]cn1 + [CH2]c1ccccc1	87.9
C-H	NCc1cnc([CH]c2ccccc2)cn1 + [H]	81.2
C-H	N[CH]c1cnc(Cc2ccccc2)cn1 + [H]	76.3
C-N	[NH2] + [CH2]c1cnc(Cc2ccccc2)cn1	74.3

c1ncc2ccsc2n1

bond	radicals formed	enthalpy of homolysis (kcal/mol)
C-H	[c]1cc2cncnc2s1 + [H]	117.0
C-H	[c]1csc2ncncc12 + [H]	115.8
C-H	[c]1ncc2ccsc2n1 + [H]	109.6
C-H	[c]1ncnc2sccc12 + [H]	105.8